Geometry of COc1ccc([C@@H](CO)CF)cc1, C10H13FO2, computed (isolated molecules, Å, at the energy minimum)

26
COc1ccc([C@@H](CO)CF)cc1 C10H13FO2
C 1.27 1.75 0.15
C -0.81 0.57 -0.70
F 1.41 4.03 0.81
H -1.07 -4.30 0.36
C 0.53 2.97 0.66
C -1.38 -1.66 0.02
H -1.05 1.44 -1.30
H 0.09 2.77 1.64
H 2.08 1.52 0.84
H 0.01 -2.57 1.39
O -2.28 -2.68 -0.09
H 2.57 2.87 -1.15
C -0.24 -1.70 0.81
C -2.02 -3.84 0.66
H -2.83 -4.53 0.44
H -1.99 -3.63 1.73
C 0.61 -0.59 0.84
O 2.66 0.93 -1.69
C 1.89 2.02 -1.22
H 1.10 2.28 -1.93
C 0.34 0.56 0.10
H 1.49 -0.63 1.45
H 2.09 0.16 -1.70
H -0.25 3.28 -0.03
H -2.56 -0.51 -1.35
C -1.67 -0.52 -0.74

Rotational constants (GHz): 1.746, 0.364, 0.345